**Computed bond lengths and angles (gas phase, atoms numbered as in the SMILES, hydrogens last)**

CCCNS(=O)(=O)c1cccc(C=O)c1

bond     length (Å)
C1-C2    1.521
C2-C3    1.518
C3-N4    1.462
N4-S5    1.629
S5=O6    1.426
S5=O7    1.425
S5-C8    1.767
C8:C9    1.391
C9:C10   1.394
C10:C11  1.386
C11:C12  1.397
C12-C13  1.481
C13=O14  1.209
C12:C15  1.390
C15:C8   1.392

angle       value (degrees)
C1-C2-C3    111.3
C2-C3-N4    110.2
C3-N4-S5    119.6
N4-S5-O6    106.0
N4-S5-O7    107.0
N4-S5-C8    106.0
O6-S5-O7    122.6
O6-S5-C8    107.5
O7-S5-C8    106.8
S5-C8-C9    119.7
S5-C8-C15   119.5
C9-C8-C15   120.8
C8-C9-C10   119.6
C9-C10-C11  120.1

c1csc([C@@H]2N[C@H]2c2ccncc2)c1

bond     length (Å)
C1:C2    1.365
C2:S3    1.711
S3:C4    1.723
C4-C5    1.476
C5-N6    1.475
N6-C7    1.469
C7-C8    1.482
C8:C9    1.391
C9:C10   1.389
C10:N11  1.335
N11:C12  1.336
C12:C13  1.389
C4:C14   1.370
C14:C1   1.422
C7-C5    1.486
C13:C8   1.391

angle      value (degrees)
C2-C1-C14  112.4
C1-C2-S3   111.6
C2-S3-C4   92.3
S3-C4-C5   119.9
S3-C4-C14  110.7
C5-C4-C14  129.4
C4-C5-N6   119.9
C4-C5-C7   120.3
N6-C5-C7   59.5
C5-N6-C7   60.6
N6-C7-C8   117.0
N6-C7-C5   59.9
C8-C7-C5   120.5
C7-C8-C9   120.6